Electron affinities of radicals (computed, isolated molecules, 298.15 K, ±0.6 kcal/mol):

radical: anion; electron affinity (kcal/mol)
- O=C([N]CS)c1cccc(C(F)(F)F)c1: O=C([N-]CS)c1cccc(C(F)(F)F)c1; 81.3
- O=C(NC[S])c1cccc(C(F)(F)F)c1: O=C(NC[S-])c1cccc(C(F)(F)F)c1; 63.8
- O=C([N]CS)c1cccc(Cl)c1: O=C([N-]CS)c1cccc(Cl)c1; 79.3
- O=C(NC[S])c1cccc(Cl)c1: O=C(NC[S-])c1cccc(Cl)c1; 62.6
- O=C([N]CS)c1cccc(F)c1: O=C([N-]CS)c1cccc(F)c1; 78.4
- O=C(NC[S])c1cccc(F)c1: O=C(NC[S-])c1cccc(F)c1; 62.3
- O=C([N]CS)c1cccc([N+](=O)[O-])c1: O=C([N-]CS)c1cccc([N+](=O)[O-])c1; 84.0
- O=C(NC[S])c1cccc([N+](=O)[O-])c1: O=C(NC[S-])c1cccc([N+](=O)[O-])c1; 66.2
- O=C([N]C[N+](=O)[O-])c1cccc(C2CC2)c1: O=C([N-]C[N+](=O)[O-])c1cccc(C2CC2)c1; 86.0
- O=C([N]C[N+](=O)[O-])c1cccc(CO)c1: O=C([N-]C[N+](=O)[O-])c1cccc(CO)c1; 88.4
- [O]Cc1cccc(C(=O)NC[N+](=O)[O-])c1: O=C(NC[N+](=O)[O-])c1cccc(C[O-])c1; 61.9